Geometry of C#CCC(C)(C)/C(=C/c1cccnn1)[C@H]1CCC[C@]1(N)OC, C18H25N3O, calculated (isolated molecules, Å, at the energy minimum)

47
C#CCC(C)(C)/C(=C/c1cccnn1)[C@H]1CCC[C@]1(N)OC C18H25N3O
C -3.06 0.22 -1.96
C -3.28 0.40 -3.30
H -2.09 1.21 2.48
H 3.34 0.36 -2.05
C -0.45 -0.13 0.65
H 2.87 -1.94 -1.26
C 0.85 -0.58 0.03
H 1.54 0.43 2.39
C 2.09 -1.44 -1.84
H 1.41 -1.09 0.81
H -4.80 -2.01 2.10
C -1.53 0.32 -0.02
C -1.86 0.19 2.79
H 0.32 1.69 2.63
H -0.06 -1.31 -1.82
C 2.32 0.07 -1.84
C 0.75 -1.58 -1.13
C 4.01 1.32 0.38
H -4.24 0.20 -3.76
H 3.67 2.34 0.58
H 1.05 2.16 0.43
H 2.09 -1.87 -2.84
C -1.77 0.51 -1.46
H -1.73 0.21 3.87
H 4.46 1.30 -0.62
N -0.81 0.98 -2.25
H -0.41 -1.81 3.67
H 0.73 1.99 -1.16
C 1.88 0.53 -0.44
H -2.30 1.02 -5.13
C -3.01 -0.67 2.50
C -3.97 -1.38 2.28
C -0.28 -1.72 2.59
H 4.76 1.03 1.11
H 0.55 -2.58 -0.77
H -2.43 0.51 0.54
H 0.59 0.47 3.88
N 1.46 1.90 -0.47
H -3.83 -0.13 -1.29
C -0.52 -0.26 2.17
H 1.67 0.54 -2.58
H 0.73 -2.05 2.36
H -0.99 -2.39 2.11
O 2.95 0.39 0.50
N -1.02 1.15 -3.56
C 0.55 0.63 2.80
C -2.21 0.86 -4.07

Rotational constants (GHz): 0.308, 0.296, 0.178